## Bond dissociation enthalpy by substituent, calculated (gas phase, 298.15 K, machine-learned potential, ±2 kJ/mol)

substituent     molecule              product                      bond dissociation enthalpy (kJ/mol)
2-furyl         COCCC(=O)C(O)c1ccco1  COCCC(=O)[CH]c1ccco1 + [OH]  312
propynyl        CC#CC(O)C(=O)CCOC     CC#C[CH]C(=O)CCOC + [OH]     332
2-hydroxyethyl  COCCC(=O)C(O)CCO      COCCC(=O)[CH]CCO + [OH]      373
chloromethyl    COCCC(=O)C(O)CCl      COCCC(=O)[CH]CCl + [OH]      377
fluoromethyl    COCCC(=O)C(O)CF       COCCC(=O)[CH]CF + [OH]       377
H               COCCC(=O)CO           [CH2]C(=O)CCOC + [OH]        379

substituent      molecule                 product                           bond dissociation enthalpy (kJ/mol)
acetyl           CC(=O)COCC(F)(F)F        CC(=O)C[O] + [CH2]C(F)(F)F        351
chloro           FC(F)(F)COCCl            [CH2]C(F)(F)F + [O]CCl            353
hydroxy          OCOCC(F)(F)F             [O]CO + [CH2]C(F)(F)F             353
cyclopropyl      FC(F)(F)COCC1CC1         [CH2]C(F)(F)F + [O]CC1CC1         355
methoxy          COCOCC(F)(F)F            COC[O] + [CH2]C(F)(F)F            355
amino            NCOCC(F)(F)F             NC[O] + [CH2]C(F)(F)F             355
tert-butyl       CC(C)(C)COCC(F)(F)F      CC(C)(C)C[O] + [CH2]C(F)(F)F      355
H                COCC(F)(F)F              C[O] + [CH2]C(F)(F)F              356
cyclobutyl       FC(F)(F)COCC1CCC1        [CH2]C(F)(F)F + [O]CC1CCC1        356
mercapto         FC(F)(F)COCS             [CH2]C(F)(F)F + [O]CS             356
isopropyl        CC(C)COCC(F)(F)F         CC(C)C[O] + [CH2]C(F)(F)F         357
trifluoromethyl  FC(F)(F)COCC(F)(F)F      [CH2]C(F)(F)F + [O]CC(F)(F)F      357
ethyl            CCCOCC(F)(F)F            CCC[O] + [CH2]C(F)(F)F            357
hydroxymethyl    OCCOCC(F)(F)F            [O]CCO + [CH2]C(F)(F)F            358
phenyl           FC(F)(F)COCc1ccccc1      [CH2]C(F)(F)F + [O]Cc1ccccc1      358
aminomethyl      NCCOCC(F)(F)F            NCC[O] + [CH2]C(F)(F)F            358
nitro            O=[N+]([O-])COCC(F)(F)F  [O]C[N+](=O)[O-] + [CH2]C(F)(F)F  359
4-aminophenyl    Nc1ccc(COCC(F)(F)F)cc1   Nc1ccc(C[O])cc1 + [CH2]C(F)(F)F   360
carboxy          O=C(O)COCC(F)(F)F        [O]CC(=O)O + [CH2]C(F)(F)F        361
acetamido        CC(=O)NCOCC(F)(F)F       CC(=O)NC[O] + [CH2]C(F)(F)F       361

substituent    molecule                        product                                 bond dissociation enthalpy (kJ/mol)
acetyl         CC(=O)C(S)NC(=O)c1ccccc1        CC(=O)C(S)NC(=O)c1c[c]ccc1 + [H]        465
tert-butyl     CC(C)(C)C(S)NC(=O)c1ccccc1      CC(C)(C)C(S)NC(=O)c1c[c]ccc1 + [H]      472
phenyl         O=C(NC(S)c1ccccc1)c1ccccc1      O=C(NC(S)c1ccccc1)c1c[c]ccc1 + [H]      472
cyclopropyl    O=C(NC(S)C1CC1)c1ccccc1         O=C(NC(S)C1CC1)c1c[c]ccc1 + [H]         472
isopropyl      CC(C)C(S)NC(=O)c1ccccc1         CC(C)C(S)NC(=O)c1c[c]ccc1 + [H]         472
methyl         CC(S)NC(=O)c1ccccc1             CC(S)NC(=O)c1c[c]ccc1 + [H]             472
H              O=C(NCS)c1ccccc1                O=C(NCS)c1c[c]ccc1 + [H]                472
methoxy        COC(S)NC(=O)c1ccccc1            COC(S)NC(=O)c1c[c]ccc1 + [H]            472
vinyl          C=CC(S)NC(=O)c1ccccc1           C=CC(S)NC(=O)c1c[c]ccc1 + [H]           472
acetoxy        CC(=O)OC(S)NC(=O)c1ccccc1       CC(=O)OC(S)NC(=O)c1c[c]ccc1 + [H]       472
mercapto       O=C(NC(S)S)c1ccccc1             O=C(NC(S)S)c1c[c]ccc1 + [H]             473
carbamoyl      NC(=O)C(S)NC(=O)c1ccccc1        NC(=O)C(S)NC(=O)c1c[c]ccc1 + [H]        473
ethyl          CCC(S)NC(=O)c1ccccc1            CCC(S)NC(=O)c1c[c]ccc1 + [H]            473
methylthio     CSC(S)NC(=O)c1ccccc1            CSC(S)NC(=O)c1c[c]ccc1 + [H]            473
hydroxymethyl  O=C(NC(S)CO)c1ccccc1            O=C(NC(S)CO)c1c[c]ccc1 + [H]            473
formyl         O=CC(S)NC(=O)c1ccccc1           O=CC(S)NC(=O)c1c[c]ccc1 + [H]           473
hydroxy        O=C(NC(O)S)c1ccccc1             O=C(NC(O)S)c1c[c]ccc1 + [H]             473
bromo          O=C(NC(S)Br)c1ccccc1            O=C(NC(S)Br)c1c[c]ccc1 + [H]            473
cyano          N#CC(S)NC(=O)c1ccccc1           N#CC(S)NC(=O)c1c[c]ccc1 + [H]           473
nitro          O=C(NC(S)[N+](=O)[O-])c1ccccc1  O=C(NC(S)[N+](=O)[O-])c1c[c]ccc1 + [H]  474